**Calculated bond strengths (gas phase, 298.15 K, some bonds left out, ±0.6 kcal/mol)**

N#Cc1ccc(NC(=O)O)cc1

bond	radicals formed	bond dissociation enthalpy (kcal/mol)
C-C	[C]#N + O=C(O)Nc1cc[c]cc1	134.9
C-N	N#Cc1cc[c]cc1 + [NH]C(=O)O	112.2
C-N	N#Cc1ccc([NH])cc1 + O=[C]O	89.2
C-O	N#Cc1ccc(N[C]=O)cc1 + hydroxyl radical, [OH]	109.8
C-H	N#Cc1[c]cc(NC(=O)O)cc1 + hydrogen atom, [H]	114.5
C-H	N#Cc1c[c]c(NC(=O)O)cc1 + hydrogen atom, [H]	113.9
N-H	N#Cc1ccc([N]C(=O)O)cc1 + hydrogen atom, [H]	98.7
O-H	N#Cc1ccc(NC([O])=O)cc1 + hydrogen atom, [H]	111.6

C=CSC(C=C)B(O)O

bond	radicals formed	bond dissociation enthalpy (kcal/mol)
C-S	vinyl radical, [CH]=C + C=CC([S])B(O)O	84.9
C-S	C=C[S] + C=C[CH]B(O)O	50.4
C-C	C=CS[CH]B(O)O + vinyl radical, [CH]=C	86.1
C-B	C=C[CH]SC=C + O[B]O	85.2
B-O	C=CSC([B]O)C=C + hydroxyl radical, [OH]	150.4
C-H	[CH]=CSC(C=C)B(O)O + hydrogen atom, [H]	111.0
C-H	C=[C]SC(C=C)B(O)O + hydrogen atom, [H]	103.8
C-H	C=CS[C](C=C)B(O)O + hydrogen atom, [H]	77.1
C-H	C=[C]C(SC=C)B(O)O + hydrogen atom, [H]	106.9
C-H	[CH]=CC(SC=C)B(O)O + hydrogen atom, [H]	111.9
O-H	C=CSC(C=C)B([O])O + hydrogen atom, [H]	113.4

CN(C)COC(=S)Cc1ccc([N+](=O)[O-])cc1

bond	radicals formed	bond dissociation enthalpy (kcal/mol)
C-N	methyl radical, [CH3] + C[N]COC(=S)Cc1ccc([N+](=O)[O-])cc1	82.6
C-N	C[N]C + [CH2]OC(=S)Cc1ccc([N+](=O)[O-])cc1	84.9
C-O	[CH2]N(C)C + [O]C(=S)Cc1ccc([N+](=O)[O-])cc1	62.7
C-O	CN(C)C[O] + O=[N+]([O-])c1ccc(C[C]=S)cc1	97.6
C-C	CN(C)CO[C]=S + [CH2]c1ccc([N+](=O)[O-])cc1	74.9
C-C	[CH2]C(=S)OCN(C)C + O=[N+]([O-])c1cc[c]cc1	93.8
C-H	[CH2]N(C)COC(=S)Cc1ccc([N+](=O)[O-])cc1 + hydrogen atom, [H]	94.0
C-H	CN(C)[CH]OC(=S)Cc1ccc([N+](=O)[O-])cc1 + hydrogen atom, [H]	95.6
C-H	CN(C)COC(=S)[CH]c1ccc([N+](=O)[O-])cc1 + hydrogen atom, [H]	82.2
C-H	CN(C)COC(=S)Cc1[c]cc([N+](=O)[O-])cc1 + hydrogen atom, [H]	113.7
C-H	CN(C)COC(=S)Cc1c[c]c([N+](=O)[O-])cc1 + hydrogen atom, [H]	115.4

1-acetylnaphthalene, CC(=O)c1cccc2ccccc12

bond	radicals formed	bond dissociation enthalpy (kcal/mol)
C-C	methyl radical, [CH3] + O=[C]c1cccc2ccccc12	82.2
C-C	acetyl radical, C[C]=O + [c]1cccc2ccccc12	95.1
C-H	[CH2]C(=O)c1cccc2ccccc12 + hydrogen atom, [H]	95.8
C-H	CC(=O)c1[c]ccc2ccccc12 + hydrogen atom, [H]	110.8
C-H	CC(=O)c1c[c]cc2ccccc12 + hydrogen atom, [H]	113.1
C-H	CC(=O)c1cc[c]c2ccccc12 + hydrogen atom, [H]	113.0
C-H	CC(=O)c1cccc2[c]cccc12 + hydrogen atom, [H]	113.0
C-H	CC(=O)c1cccc2c[c]ccc12 + hydrogen atom, [H]	112.8
C-H	CC(=O)c1cccc2cc[c]cc12 + hydrogen atom, [H]	112.5
C-H	CC(=O)c1cccc2ccc[c]c12 + hydrogen atom, [H]	111.5